**Computed reaction enthalpies from bond strengths (isolated molecules, 298.15 K, bond dissociation enthalpies in kJ/mol, ±2 kJ/mol)**

c1cc2c(s1)CCC2 + chloromethane, CCl -> CC1CCc2sccc21 + hydrogen chloride, Cl
Broken: C-H in c1cc2c(s1)CCC2 368.3, C-Cl in chloromethane, CCl 349.7
Formed: C-C in CC1CCc2sccc21 326.5, H-Cl in hydrogen chloride, Cl 431.1
ΔH = 718.0 - 757.6 = -39.6 kJ/mol

C=CC1=CCC1 + hydrogen sulfide, S -> SC1=CCC1 + ethylene, C=C
Broken: C-C in C=CC1=CCC1 496.7, S-H in hydrogen sulfide, S 380.5
Formed: C-S in SC1=CCC1 376.5, C-H in ethylene, C=C 462.1
ΔH = 877.2 - 838.6 = 38.6 kJ/mol

Cc1cscc1N(C)C + ammonia, N -> CN(C)N + Cc1ccsc1
Broken: N-C in Cc1cscc1N(C)C 401.4, N-H in ammonia, N 448.6
Formed: N-N in CN(C)N 260.9, C-H in Cc1ccsc1 481.9
ΔH = 850.0 - 742.8 = 107.2 kJ/mol

NC1CCC(=O)C(N)C1 + bromine, BrBr -> NBr + NC1CC(Br)CCC1=O
Broken: N-C in NC1CCC(=O)C(N)C1 362.9, Br-Br in bromine, BrBr 192.5
Formed: N-Br in NBr 217.8, C-Br in NC1CC(Br)CCC1=O 298.7
ΔH = 555.4 - 516.5 = 38.9 kJ/mol

CC(C)CC(CN)CO + bromine, BrBr -> CC(C)CBr + NCC(Br)CO
Broken: C-C in CC(C)CC(CN)CO 372.6, Br-Br in bromine, BrBr 192.5
Formed: C-Br in CC(C)CBr 300.2, C-Br in NCC(Br)CO 304.2
ΔH = 565.1 - 604.4 = -39.3 kJ/mol